Conformers, calculated (isolated molecules, atoms numbered as in the SMILES, hydrogens last, ±0.004 eV)

**C[C@H]1OC[C@H]2CCCCC[C@H]21**

| conformer | shape | ΔE (eV) |
| --- | --- | --- |
| 1 | differs in other angles | 0.000 |
| 2 | differs in other angles | 0.000 |
| 3 | differs in other angles | 0.088 |

**C[C@H]1OC[C@@H]2CCCCC[C@H]21**

| conformer | shape | ΔE (eV) |
| --- | --- | --- |
| 1 | differs in other angles | 0.000 |
| 2 | differs in other angles | 0.027 |